Tautomeric equilibria, computed (gas phase, 298.15 K, machine-learned potential, ±0.5 kcal/mol)

tautomer A: tautomer B, ΔH (A to B) (kcal/mol), ΔG (A to B) (kcal/mol)
CC(=O)NC(O)C(=O)OCC(F)(F)F: CC(=O)NC(O)=C(O)OCC(F)(F)F, 21.3, 22.1
CC(=O)NC(O)C(=O)OCC(F)(F)F: C=C(O)NC(=O)C(O)OCC(F)(F)F, 21.3, 22.1
CC(=O)NC(O)C(=O)OCC(F)(F)F: C=C(O)NC(O)=C(O)OCC(F)(F)F, 48.0, 49.2
CC(=O)NC(O)C(=O)OCC(F)(F)F: CC(O)=NC(O)C(=O)OCC(F)(F)F, 12.6, 13.6
CC(=O)NCCBr: C=C(O)NCCBr, 25.2, 25.9
CC(=O)NCCBr: CC(O)=NCCBr, 13.7, 13.5
CC(=O)Oc1cncc(N(C)C)c1: C=C(O)Oc1cncc(N(C)C)c1, 24.4, 24.9
CC(C)C1COC(C=O)C1: CC(C)C1COC(=CO)C1, 3.9, 4.3
C=Cc1ccoc1NN: C=CC1C=COC1=NN, 3.3, 3.6
COCC(C)CC(=O)OC: COCC(C)C=C(O)OC, 28.7, 28.2